Bond lengths and angles of CO[C@H]1CC[C@H]2OCC[C@H]2[C@@H]1NC(=O)c1ccc2cncnc2c1 (computed, gas phase, atoms numbered as in the SMILES, hydrogens last)

bond: length (Å)
- C1-O2: 1.415
- O2-C3: 1.418
- C3-C4: 1.519
- C4-C5: 1.523
- C5-C6: 1.521
- C6-O7: 1.419
- O7-C8: 1.434
- C8-C9: 1.535
- C9-C10: 1.532
- C10-C11: 1.527
- C11-N12: 1.457
- N12-C13: 1.355
- C13=O14: 1.222
- C13-C15: 1.499
- C15:C16: 1.418
- C16:C17: 1.368
- C17:C18: 1.415
- C18:C19: 1.414
- C19:N20: 1.311
- N20:C21: 1.361
- C21:N22: 1.310
- N22:C23: 1.363
- C23:C24: 1.414
- C11-C3: 1.540
- C24:C15: 1.374
- C10-C6: 1.530
- C23:C18: 1.409
- C1-H25: 1.086
- C1-H26: 1.092
- C1-H27: 1.093
- C3-H28: 1.095
- C4-H29: 1.094
- C4-H30: 1.089
- C5-H31: 1.089
- C5-H32: 1.091
- C6-H33: 1.093
- C8-H34: 1.091
- C8-H35: 1.089
- C9-H36: 1.088
- C9-H37: 1.087
- C10-H38: 1.094
- C11-H39: 1.091
- N12-H40: 1.004
- C16-H41: 1.080
- C17-H42: 1.082
- C19-H43: 1.085
- C21-H44: 1.082
- C24-H45: 1.082

angle: value (degrees)
- C1-O2-C3: 112.6
- O2-C3-C4: 108.0
- O2-C3-C11: 111.0
- C4-C3-C11: 111.5
- C3-C4-C5: 111.1
- C4-C5-C6: 110.1
- C5-C6-O7: 112.3
- C5-C6-C10: 112.0
- O7-C6-C10: 103.8
- C6-O7-C8: 108.5
- O7-C8-C9: 107.1
- C8-C9-C10: 102.9
- C9-C10-C11: 115.4
- C9-C10-C6: 101.2